## Computed reaction enthalpies from bond strengths (isolated molecules, 298.15 K, bond dissociation enthalpies in kcal/mol, ±0.6 kcal/mol)

COC(=O)C1CCCCC1F + hydrogen ([H][H]) -> methanol (CO) + O=CC1CCCCC1F; broken O-C in COC(=O)C1CCCCC1F 100.9, H-H in hydrogen ([H][H]) 104.1; formed O-H in methanol (CO) 104.7, C-H in O=CC1CCCCC1F 89.3; ΔH 205.0 - 194.0 = 11.0 kcal/mol

COC(=O)C1CCCCC1S(C)(=O)=O + hydrogen bromide (Br) -> CS(=O)(=O)C1CCCCC1Br + methyl formate (COC=O); broken C-C in COC(=O)C1CCCCC1S(C)(=O)=O 93.2, Br-H in hydrogen bromide (Br) 87.2; formed C-Br in CS(=O)(=O)C1CCCCC1Br 70.0, C-H in methyl formate (COC=O) 99.4; ΔH 180.4 - 169.4 = 11.0 kcal/mol